Reaction energies, calculated (gas phase, 298.15 K, machine-learned potential, ±0.8 kcal/mol)

| reaction | type | reaction enthalpy (kcal/mol) |
| --- | --- | --- |
| CN(C)c1ccccn1 + O[N+](=O)[O-] -> CN(C)c1ccc([N+](=O)[O-])cn1 + O | nitration of the aromatic ring with nitric acid | -31.4 |
| CN(C)c1ccccn1 + O[N+](=O)[O-] -> CN(C)c1cccc([N+](=O)[O-])n1 + O | nitration of the aromatic ring with nitric acid | -30.7 |
| CN(C)c1ccccn1 + ClCl -> CN(C)c1ncccc1Cl + Cl | chlorination of the aromatic ring | -25.4 |
| CN(C)c1ccccn1 + ClCl -> CN(CCl)c1ccccn1 + Cl | chlorination of a saturated carbon | -33.2 |
| CN(C)c1cccnc1 + ClCl -> CN(C)c1ccc(Cl)nc1 + Cl | chlorination of the aromatic ring | -30.8 |
| CN(C)c1cccnc1 + O[N+](=O)[O-] -> CN(C)c1cccnc1[N+](=O)[O-] + O | nitration of the aromatic ring with nitric acid | -25.2 |
| CN(C)c1cccnc1 + ClCl -> CN(C)c1cncc(Cl)c1 + Cl | chlorination of the aromatic ring | -29.3 |
| CN(C)c1cccnc1 + O[N+](=O)[O-] -> CN(C)c1cncc([N+](=O)[O-])c1 + O | nitration of the aromatic ring with nitric acid | -29.8 |
| CN(C)c1cccnc1C(=O)N=[N+]=[N-] + ClCl -> CN(CCl)c1cccnc1C(=O)N=[N+]=[N-] + Cl | chlorination of a saturated carbon | -34.3 |
| CN(C)c1cccnc1C(=O)N=[N+]=[N-] + ClCl -> CN(C)c1cc(Cl)cnc1C(=O)N=[N+]=[N-] + Cl | chlorination of the aromatic ring | -29.9 |
| CN(C)c1cccnc1C(=O)N=[N+]=[N-] + O[N+](=O)[O-] -> CN(C)c1cc([N+](=O)[O-])cnc1C(=O)N=[N+]=[N-] + O | nitration of the aromatic ring with nitric acid | -27.8 |
| CN(C)c1cccnc1C(=O)N=[N+]=[N-] + C -> Cc1ncccc1N(C)C + [N-]=[N+]=NC=O | exchange of groups with methane | 3.5 |
| CN(C)c1cccnc1C(=O)OO + [H][H] -> CN(C)c1cccnc1C(=O)O + O | reduction of the hydroperoxide with hydrogen | -82.3 |
| CN(C)c1cccnc1C(=O)OO + ClCl -> CN(CCl)c1cccnc1C(=O)OO + Cl | chlorination of a saturated carbon | -33.3 |
| CN(C)c1cccnc1C(=O)OO + O[N+](=O)[O-] -> CN(C)c1cc([N+](=O)[O-])cnc1C(=O)OO + O | nitration of the aromatic ring with nitric acid | -27.4 |
| CN(C)c1cccnc1C(=O)OO + ClCl -> CN(C)c1ccc(Cl)nc1C(=O)OO + Cl | chlorination of the aromatic ring | -29.8 |
| CN(C)c1cccnc1C1CC1 + ClCl -> CN(C)c1cccnc1C1CC1Cl + Cl | chlorination of a saturated carbon | -29.4 |
| CN(C)c1cccnc1C1CC1 + ClCl -> CN(CCl)c1cccnc1C1CC1 + Cl | chlorination of a saturated carbon | -33.7 |
| CN(C)c1cccnc1C1CC1 + O[N+](=O)[O-] -> CN(C)c1ccc([N+](=O)[O-])nc1C1CC1 + O | nitration of the aromatic ring with nitric acid | -30.9 |
| CN(C)c1cccnc1C1CC1 + ClCl -> CN(C)c1cc(Cl)cnc1C1CC1 + Cl | chlorination of the aromatic ring | -29.0 |
| CN(C)c1cccnc1CN + C -> CN + Cc1ncccc1N(C)C | exchange of groups with methane | 4.8 |
| CN(C)c1cccnc1CN + ClCl -> CN(C)c1cccnc1C(N)Cl + Cl | chlorination of a saturated carbon | -33.4 |
| CN(C)c1cccnc1CN + O[N+](=O)[O-] -> CN(C)c1c([N+](=O)[O-])ccnc1CN + O | nitration of the aromatic ring with nitric acid | -23.9 |
| CN(C)c1cccnc1CN + ClCl -> CN(C)c1cc(Cl)cnc1CN + Cl | chlorination of the aromatic ring | -28.7 |
| CN(C)c1cccnc1Cc1ccccc1 + O[N+](=O)[O-] -> CN(C)c1cccnc1Cc1ccc([N+](=O)[O-])cc1 + O | nitration of the aromatic ring with nitric acid | -31.4 |
| CN(C)c1cccnc1Cc1ccccc1 + C -> Cc1ccccc1 + Cc1ncccc1N(C)C | exchange of groups with methane | 2.7 |
| CN(C)c1cccnc1Cc1ccccc1 + ClCl -> CN(CCl)c1cccnc1Cc1ccccc1 + Cl | chlorination of a saturated carbon | -34.2 |
| CN(C)c1cccnc1Cc1ccccc1 + ClCl -> CN(C)c1c(Cl)ccnc1Cc1ccccc1 + Cl | chlorination of the aromatic ring | -27.9 |
| CN(C)c1cccnc1Cl + ClCl -> CN(CCl)c1cccnc1Cl + Cl | chlorination of a saturated carbon | -33.5 |
| CN(C)c1cccnc1Cl + ClCl -> CN(C)c1cc(Cl)cnc1Cl + Cl | chlorination of the aromatic ring | -28.3 |
| CN(C)c1cccnc1Cl + O[N+](=O)[O-] -> CN(C)c1cc([N+](=O)[O-])cnc1Cl + O | nitration of the aromatic ring with nitric acid | -28.3 |
| CN(C)c1cccnc1Cl + ClCl -> CN(C)c1c(Cl)ccnc1Cl + Cl | chlorination of the aromatic ring | -25.3 |
| CN(C)c1cccnc1F + ClCl -> CN(C)c1ccc(Cl)nc1F + Cl | chlorination of the aromatic ring | -31.7 |
| CN(C)c1cccnc1F + O[N+](=O)[O-] -> CN(C)c1cc([N+](=O)[O-])cnc1F + O | nitration of the aromatic ring with nitric acid | -27.8 |
| CN(C)c1cccnc1F + ClCl -> CN(C)c1c(Cl)ccnc1F + Cl | chlorination of the aromatic ring | -28.0 |
| CN(C)c1cccnc1F + ClCl -> CN(CCl)c1cccnc1F + Cl | chlorination of a saturated carbon | -35.2 |
| CN(C)c1cccnc1OS(=O)(=O)O + ClCl -> CN(CCl)c1cccnc1OS(=O)(=O)O + Cl | chlorination of a saturated carbon | -32.5 |
| CN(C)c1cccnc1OS(=O)(=O)O + O[N+](=O)[O-] -> CN(C)c1c([N+](=O)[O-])ccnc1OS(=O)(=O)O + O | nitration of the aromatic ring with nitric acid | -21.3 |
| CN(C)c1cccnc1OS(=O)(=O)O + ClCl -> CN(C)c1c(Cl)ccnc1OS(=O)(=O)O + Cl | chlorination of the aromatic ring | -25.9 |
| CN(C)c1cccnc1OS(=O)(=O)O + ClCl -> CN(C)c1ccc(Cl)nc1OS(=O)(=O)O + Cl | chlorination of the aromatic ring | -28.9 |
| CN(C)c1ncccc1-c1ccccc1 + ClCl -> CN(CCl)c1ncccc1-c1ccccc1 + Cl | chlorination of a saturated carbon | -33.1 |
| CN(C)c1ncccc1-c1ccccc1 + O[N+](=O)[O-] -> CN(C)c1ncccc1-c1cccc([N+](=O)[O-])c1 + O | nitration of the aromatic ring with nitric acid | -30.7 |
| CN(C)c1ncccc1-c1ccccc1 + ClCl -> CN(C)c1ncccc1-c1ccccc1Cl + Cl | chlorination of the aromatic ring | -28.7 |
| CN(C)c1ncccc1-c1ccccc1 + ClCl -> CN(C)c1ncccc1-c1cccc(Cl)c1 + Cl | chlorination of the aromatic ring | -29.6 |
| CN(C)c1ncccc1C(C)(C)C + ClCl -> CN(C)c1nccc(Cl)c1C(C)(C)C + Cl | chlorination of the aromatic ring | -21.0 |
| CN(C)c1ncccc1C(C)(C)C + O[N+](=O)[O-] -> CN(C)c1nc([N+](=O)[O-])ccc1C(C)(C)C + O | nitration of the aromatic ring with nitric acid | -30.0 |
| CN(C)c1ncccc1C(C)(C)C + ClCl -> CN(C)c1ncccc1C(C)(C)CCl + Cl | chlorination of a saturated carbon | -30.0 |
| CN(C)c1ncccc1C(C)(C)C + ClCl -> CN(CCl)c1ncccc1C(C)(C)C + Cl | chlorination of a saturated carbon | -30.3 |